# Computed enthalpies of isomers of C7H7NO (isolated molecules, 298.15 K, machine-learned potential, ±1.7 kJ/mol)

| isomer | ΔH relative to the lowest isomer listed (kJ/mol) |
| --- | --- |
| C#CC1=C[C@H]1NC(C)=O | 270 |
| C#CC[C@H]1C=C1C(N)=O | 263 |
| CC#C[C@H]1C=C1C(N)=O | 252 |
| NC1=C[C@H]1c1ccco1 | 199 |
| N#C[C@H]1C=C([C@H]2CO2)C1 | 198 |
| CC(=O)C[C@H]1C=C1C#N | 184 |
| N#CCC1=C[C@H](C=O)C1 | 108 |
| N#CC[C@H]1C=C(C=O)C1 | 99 |
| N#C/C(=C/C=O)C1CC1 | 98 |
| CC(=O)[C@H]1C=C(C#N)C1 | 81 |
| N#CC1=CCC[C@H]1C=O | 5 |
| N#C[C@H]1CCC=C1C=O | 0 |